# Effects of one substituent, computed (isolated molecules, 298.15 K, from a machine-learned potential, ±2 kJ/mol)

## Bond dissociation enthalpy

substituent	molecule	product	bond dissociation enthalpy (kJ/mol)
H	CC(=O)Oc1cc2ccccc2[nH]1	CC(=O)Oc1cc2[c]cccc2[nH]1 + [H]	473.3
acetyl	CC(=O)Oc1cc2cccc(C(C)=O)c2[nH]1	CC(=O)Oc1cc2[c]ccc(C(C)=O)c2[nH]1 + [H]	473.5
formyl	CC(=O)Oc1cc2cccc(C=O)c2[nH]1	CC(=O)Oc1cc2[c]ccc(C=O)c2[nH]1 + [H]	473.5
aminomethyl	CC(=O)Oc1cc2cccc(CN)c2[nH]1	CC(=O)Oc1cc2[c]ccc(CN)c2[nH]1 + [H]	473.5
isopropyl	CC(=O)Oc1cc2cccc(C(C)C)c2[nH]1	CC(=O)Oc1cc2[c]ccc(C(C)C)c2[nH]1 + [H]	474.2
ethynyl	C#Cc1cccc2cc(OC(C)=O)[nH]c12	C#Cc1cc[c]c2cc(OC(C)=O)[nH]c12 + [H]	474.3
methylsulfonyl	CC(=O)Oc1cc2cccc(S(C)(=O)=O)c2[nH]1	CC(=O)Oc1cc2[c]ccc(S(C)(=O)=O)c2[nH]1 + [H]	474.4
cyano	CC(=O)Oc1cc2cccc(C#N)c2[nH]1	CC(=O)Oc1cc2[c]ccc(C#N)c2[nH]1 + [H]	474.6
nitro	CC(=O)Oc1cc2cccc([N+](=O)[O-])c2[nH]1	CC(=O)Oc1cc2[c]ccc([N+](=O)[O-])c2[nH]1 + [H]	475.8
dimethylamino	CC(=O)Oc1cc2cccc(N(C)C)c2[nH]1	CC(=O)Oc1cc2[c]ccc(N(C)C)c2[nH]1 + [H]	475.9
chloro	CC(=O)Oc1cc2cccc(Cl)c2[nH]1	CC(=O)Oc1cc2[c]ccc(Cl)c2[nH]1 + [H]	476.0
amino	CC(=O)Oc1cc2cccc(N)c2[nH]1	CC(=O)Oc1cc2[c]ccc(N)c2[nH]1 + [H]	476.9

substituent	molecule	product	bond dissociation enthalpy (kJ/mol)
bromo	CC(CCBr)S(C)(=O)=O	C[CH]S(C)(=O)=O + [CH2]CBr	367.1
H	CCC(C)S(C)(=O)=O	[CH2]C + C[CH]S(C)(=O)=O	371.7
chloro	CC(CCCl)S(C)(=O)=O	C[CH]S(C)(=O)=O + [CH2]CCl	373.1
trifluoromethyl	CC(CCC(F)(F)F)S(C)(=O)=O	C[CH]S(C)(=O)=O + [CH2]CC(F)(F)F	373.3
methyl	CCCC(C)S(C)(=O)=O	[CH2]CC + C[CH]S(C)(=O)=O	373.6
benzyl	CC(CCCc1ccccc1)S(C)(=O)=O	C[CH]S(C)(=O)=O + [CH2]CCc1ccccc1	376.7
aminomethyl	CC(CCCN)S(C)(=O)=O	C[CH]S(C)(=O)=O + [CH2]CCN	376.8
fluoro	CC(CCF)S(C)(=O)=O	C[CH]S(C)(=O)=O + [CH2]CF	376.9
ethynyl	C#CCCC(C)S(C)(=O)=O	C#CC[CH2] + C[CH]S(C)(=O)=O	378.8
amino	CC(CCN)S(C)(=O)=O	C[CH]S(C)(=O)=O + [CH2]CN	379.0
hydroxymethyl	CC(CCCO)S(C)(=O)=O	C[CH]S(C)(=O)=O + [CH2]CCO	381.0
hydroxy	CC(CCO)S(C)(=O)=O	C[CH]S(C)(=O)=O + [CH2]CO	384.1

## Hydrolysis of the C(=O)-N bond with O

substituent	molecule	product	reaction enthalpy (kJ/mol)
amino	NC(Br)NC(=O)c1ccccc1	NC(N)Br + O=C(O)c1ccccc1	1.8
methyl	CC(Br)NC(=O)c1ccccc1	CC(N)Br + O=C(O)c1ccccc1	2.7
H	O=C(NCBr)c1ccccc1	NCBr + O=C(O)c1ccccc1	2.7
carboxy	O=C(NC(Br)C(=O)O)c1ccccc1	NC(Br)C(=O)O + O=C(O)c1ccccc1	4.3
ethynyl	C#CC(Br)NC(=O)c1ccccc1	C#CC(N)Br + O=C(O)c1ccccc1	4.6
methylsulfonyl	CS(=O)(=O)C(Br)NC(=O)c1ccccc1	CS(=O)(=O)C(N)Br + O=C(O)c1ccccc1	5.8
cyclopropyl	O=C(NC(Br)C1CC1)c1ccccc1	NC(Br)C1CC1 + O=C(O)c1ccccc1	6.0
formyl	O=CC(Br)NC(=O)c1ccccc1	NC(Br)C=O + O=C(O)c1ccccc1	6.5
hydroxy	O=C(NC(O)Br)c1ccccc1	NC(O)Br + O=C(O)c1ccccc1	6.8
benzyl	O=C(NC(Br)Cc1ccccc1)c1ccccc1	NC(Br)Cc1ccccc1 + O=C(O)c1ccccc1	7.5
aminomethyl	NCC(Br)NC(=O)c1ccccc1	NCC(N)Br + O=C(O)c1ccccc1	8.0
hydroxymethyl	O=C(NC(Br)CO)c1ccccc1	NC(Br)CO + O=C(O)c1ccccc1	10.3